Computed reaction enthalpies from bond strengths (gas phase, 298.15 K, bond dissociation enthalpies in kJ/mol, from a machine-learned potential, ±2 kJ/mol):

O=C1CC(CO)CCN1 + hydrogen chloride (Cl) → O=C1CC(CO)CCN1Cl + hydrogen ([H][H]); broken N-H in O=C1CC(CO)CCN1 450.9, Cl-H in hydrogen chloride (Cl) 431.1; formed N-Cl in O=C1CC(CO)CCN1Cl 264.8, H-H in hydrogen ([H][H]) 435.4; ΔH 882.0 - 700.2 = 181.8 kJ/mol